Computed vibrations (gas phase, harmonic)

**N#CC/C=C\[C@H](F)C=O, C6H6FNO**

Frequencies (harmonic, cm-1): 30, 47, 66, 143, 162, 249, 324, 352, 366, 459, 532, 539, 631, 714, 902, 925, 956, 995, 1008, 1078, 1106, 1126, 1233, 1268, 1283, 1322, 1338, 1389, 1435, 1461, 1714, 1787, 2301, 2969, 3065, 3072, 3120, 3177, 3196
Zero-point energy: 68.4 kcal/mol
Entropy at 298.15 K (vibrations below 60 cm^-1 counted as 60): 407.4 J/(mol K)
Rotational constants (GHz): 3.014, 0.826, 0.716

**N#Cc1ccc([C@H](C=O)/C=C/C(=O)O)cc1, C12H9NO3**

Frequencies (harmonic, cm-1): 30, 33, 43, 54, 91, 107, 135, 138, 175, 214, 258, 271, 329, 392, 408, 470, 502, 527, 549, 574, 578, 632, 641, 668, 714, 750, 779, 813, 852, 859, 883, 909, 957, 978, 994, 1007, 1020, 1042, 1083, 1130, 1199, 1201, 1211, 1222, 1258, 1296, 1303, 1324, 1337, 1356, 1396, 1417, 1445, 1548, 1612, 1660, 1696, 1781, 1802, 2283, 2943, 3001, 3183, 3186, 3196, 3206, 3212, 3213, 3783
Zero-point energy: 115.6 kcal/mol
Entropy at 298.15 K (vibrations below 60 cm^-1 counted as 60): 518.0 J/(mol K)
Rotational constants (GHz): 0.791, 0.282, 0.231

**N#Cc1ccc([C@H](C=O)/C=C/Cl)cc1, C11H8ClNO**

Frequencies (harmonic, cm-1): 32, 46, 57, 79, 112, 132, 151, 191, 250, 271, 290, 336, 408, 412, 480, 532, 550, 584, 643, 684, 721, 750, 810, 825, 853, 857, 859, 951, 963, 979, 994, 1016, 1042, 1084, 1130, 1200, 1211, 1222, 1243, 1292, 1302, 1321, 1328, 1355, 1415, 1445, 1547, 1612, 1660, 1679, 1781, 2283, 2937, 2998, 3182, 3186, 3193, 3211, 3212, 3217
Zero-point energy: 100.2 kcal/mol
Entropy at 298.15 K (vibrations below 60 cm^-1 counted as 60): 486.6 J/(mol K)
Rotational constants (GHz): 0.897, 0.321, 0.266

**N#Cc1ccc([C@H](C=O)/C=C\Cl)cc1, C11H8ClNO**

Frequencies (harmonic, cm-1): 19, 40, 58, 70, 128, 135, 162, 203, 213, 295, 327, 392, 407, 472, 520, 548, 559, 575, 653, 679, 727, 736, 763, 775, 832, 852, 856, 936, 951, 977, 992, 1024, 1041, 1110, 1130, 1196, 1204, 1221, 1229, 1249, 1302, 1320, 1352, 1368, 1417, 1445, 1544, 1612, 1657, 1676, 1778, 2282, 2949, 3054, 3181, 3189, 3192, 3211, 3212, 3233
Zero-point energy: 100.4 kcal/mol
Entropy at 298.15 K (vibrations below 60 cm^-1 counted as 60): 482.3 J/(mol K)
Rotational constants (GHz): 0.933, 0.356, 0.282